**Heats of reaction, calculated (isolated molecules, 298.15 K, from a machine-learned potential, ±0.7 kcal/mol)**

reaction: type; reaction enthalpy (kcal/mol); ΔG (kcal/mol)
- NCC(N)C(=O)OCC(N)=O + chlorine, ClCl = NCC(N)C(=O)OC(Cl)C(N)=O + hydrogen chloride, Cl: chlorination of a saturated carbon; -21.6; -21.9
- NCC(N)C(=O)OCC=O + methylamine, CN = CN=CCOC(=O)C(N)CN + water, O: imine formation with methylamine; -3.3; -2.2
- NCC(N)C(=O)OCO + methane, C = CC(=O)OCO + NCCN: exchange of groups with methane; 4.7; 1.5
- NCC(N)C(=O)OC[N+](=O)[O-] + chlorine, ClCl = NCC(N)(Cl)C(=O)OC[N+](=O)[O-] + hydrogen chloride, Cl: chlorination of a saturated carbon; -33.0; -31.9
- NCC(N)C(=O)OCc1ccccc1 + methane, C = COC(=O)C(N)CN + toluene, Cc1ccccc1: exchange of groups with methane; 4.1; 0.5
- NCCOC(=O)C(N)Br + methane, C = CC(N)Br + NCCOC=O: exchange of groups with methane; 5.3; 3.0
- NCCOC(=O)C(N)C(=O)O + chlorine, ClCl = NC(Cl)COC(=O)C(N)C(=O)O + hydrogen chloride, Cl: chlorination of a saturated carbon; -32.8; -32.1
- NCCOC(=O)C(N)C(F)(F)F + methane, C = CC(N)C(F)(F)F + NCCOC=O: exchange of groups with methane; 3.7; 1.3